Computed deprotonation enthalpies of C=CCC1=CC1CN (isolated molecules, 298.15 K, ±0.5 kcal/mol)

| ion formed | atom | deprotonation enthalpy (kcal/mol) |
| --- | --- | --- |
| C=CCC1=CC1C[NH-] | N | 394.4 |